Distorted molecules, calculated forces (kJ/mol/Å, ±0.9) and positions (Å). Atoms in the order of the SMILES, hydrogens last

**C=C[C@H](CN)S/C=C/c1ccc([N+](=O)[O-])cc1**

Energy above the relaxed shape: 22.1 kJ/mol

{"atoms": ["C", "C", "C", "C", "N", "S", "C", "C", "C", "C", "C", "C", "N", "O", "O", "C", "C", "H", "H", "H", "H", "H", "H", "H", "H", "H", "H", "H", "H", "H", "H"],
 "forces": [[-0.6, 2.1, 0.4], [1.3, 1.4, -0.3], [-1.2, -2.3, -1.1], [18.9, 6.5, 98.3], [-191.9, 188.4, -531.5], [-1.0, -0.1, -0.9], [0.1, -2.9, 0.0], [2.5, -0.1, -0.1], [0.6, -0.6, -0.4], [-1.8, -0.9, -0.9], [0.2, 1.4, 1.2], [1.0, -0.3, -0.2], [1.0, 5.2, 0.6], [0.6, -2.5, -0.7], [-2.2, -2.2, 0.0], [-3.1, -2.9, -0.3], [4.5, 2.5, 0.8], [0.0, -1.6, -0.8], [0.0, -0.2, 0.7], [-0.2, -0.5, -1.2], [-1.5, 0.4, -1.9], [-0.3, -6.3, -7.1], [-2.2, 23.5, 17.8], [215.0, -135.4, 347.4], [-37.0, -76.1, 80.3], [-0.7, 2.6, 0.2], [-0.5, 1.1, 0.2], [0.3, -0.8, 0.0], [0.5, 0.4, -0.2], [-0.4, 1.7, 0.3], [-1.9, -1.3, -0.5]],
 "positions": [[-2.544, -2.523, 0.169], [-3.175, -1.365, -0.029], [-3.071, -0.195, 0.889], [-4.452, 0.297, 1.347], [-4.43, 1.332, 2.408], [-2.253, 1.204, 0.043], [-0.659, 0.546, -0.181], [0.43, 1.315, -0.334], [1.777, 0.816, -0.609], [2.858, 1.698, -0.489], [4.16, 1.277, -0.713], [4.376, -0.046, -1.061], [5.746, -0.505, -1.297], [5.908, -1.681, -1.589], [6.647, 0.316, -1.188], [3.331, -0.949, -1.202], [2.036, -0.511, -0.981], [-2.654, -3.347, -0.52], [-1.909, -2.675, 1.032], [-3.802, -1.227, -0.903], [-2.47, -0.45, 1.765], [-4.986, -0.563, 1.752], [-5.012, 0.632, 0.472], [-4.001, 1.053, 3.186], [-3.966, 2.168, 2.006], [-0.609, -0.536, -0.24], [0.333, 2.39, -0.232], [2.671, 2.727, -0.213], [4.998, 1.949, -0.62], [3.543, -1.967, -1.488], [1.221, -1.206, -1.114]]}

**O=C(O)C[C@H](C(=O)O)c1ccncc1**

Energy above the relaxed shape: 50.9 kJ/mol

{"atoms": ["O", "C", "O", "C", "C", "C", "O", "O", "C", "C", "C", "N", "C", "C", "H", "H", "H", "H", "H", "H", "H", "H", "H"],
 "forces": [[-36.6, 33.2, 1.7], [157.2, -88.3, 28.9], [-895.1, 202.5, -366.3], [18.4, -36.9, -17.3], [9.0, 2.5, 6.6], [-0.4, 1.2, 2.7], [-0.6, 0.3, -0.9], [-0.2, -3.2, -0.7], [-0.7, -4.1, -2.0], [4.6, 1.7, 0.0], [-2.6, 1.7, -0.4], [0.1, -1.0, 0.1], [0.0, 2.5, -0.6], [0.5, -2.3, 1.9], [750.2, -104.2, 350.6], [-0.5, -1.3, -1.6], [-1.5, -2.5, -0.4], [-0.3, -1.0, 0.2], [0.1, 0.9, -1.3], [-1.1, -0.7, -0.4], [0.4, -0.6, -0.2], [-1.3, -1.0, 0.2], [0.1, 0.7, -0.6]],
 "positions": [[3.203, -0.8, 0.871], [2.553, -1.451, 0.095], [3.087, -2.631, -0.385], [1.19, -1.077, -0.42], [0.653, 0.161, 0.282], [0.472, -0.122, 1.758], [0.263, -1.21, 2.227], [0.521, 1.002, 2.488], [-0.673, 0.595, -0.302], [-0.813, 1.823, -0.935], [-2.046, 2.17, -1.473], [-3.126, 1.388, -1.419], [-2.984, 0.211, -0.803], [-1.796, -0.227, -0.234], [3.854, -2.778, -0.053], [1.266, -0.901, -1.493], [0.524, -1.926, -0.279], [1.365, 0.98, 0.19], [0.366, 0.743, 3.406], [0.023, 2.506, -1.007], [-2.174, 3.123, -1.969], [-3.868, -0.411, -0.76], [-1.754, -1.187, 0.263]]}